# Computed conformers of Nc1cc2nc(S(N)(=O)=O)c(C(=O)O)nc2c(CCO)n1 (isolated molecules, atoms numbered as in the SMILES, hydrogens last, from a machine-learned potential, ±0.004 eV)

conformer	shape	ΔE (eV)
1	H22-N1-C2-C3 -168°; N5-C6-S7-N8 118°; C6-S7-N8-H25 -135°; C6-C11-C12-O13 10°; C11-C12-O14-H27 -3°; hydrogen bond N8-H···O13 2.07 Å; hydrogen bond O14-H···N15 1.96 Å; hydrogen bond O20-H···N21 2.14 Å	0.000
2	H22-N1-C2-C3 165°; N5-C6-S7-N8 118°; C6-S7-N8-H25 -76°; C6-C11-C12-O13 10°; C11-C12-O14-H27 -4°; hydrogen bond N8-H···O13 1.95 Å; hydrogen bond O14-H···N15 1.95 Å	0.032
3	H22-N1-C2-C3 -165°; N5-C6-S7-N8 -120°; C6-S7-N8-H25 138°; C6-C11-C12-O13 -21°; C11-C12-O14-H27 2°; hydrogen bond N8-H···O13 2.05 Å; hydrogen bond O14-H···N15 1.99 Å	0.035
4	H22-N1-C2-C3 -19°; N5-C6-S7-N8 110°; C6-S7-N8-H25 -136°; C6-C11-C12-O13 36°; C11-C12-O14-H27 -177°; hydrogen bond N8-H···O13 2.14 Å; hydrogen bond O20-H···N15 2.05 Å	0.078
5	H22-N1-C2-C3 -166°; N5-C6-S7-N8 119°; C6-S7-N8-H25 89°; C6-C11-C12-O13 10°; C11-C12-O14-H27 -2°; hydrogen bond N8-H···O13 2.07 Å; hydrogen bond O14-H···N15 1.96 Å	0.085